# Bond dissociation enthalpy by substituent (calculated, gas phase, 298.15 K, ±0.03 eV)

substituent     molecule                        product                              bond dissociation enthalpy (eV)
dimethylamino   C=Cc1cccc(C(=O)OCN(C)C)c1       C=Cc1cccc([C]=O)c1 + CN(C)C[O]       4.346
tert-butyl      C=Cc1cccc(C(=O)OCC(C)(C)C)c1    C=Cc1cccc([C]=O)c1 + CC(C)(C)C[O]    4.344
isopropyl       C=Cc1cccc(C(=O)OCC(C)C)c1       C=Cc1cccc([C]=O)c1 + CC(C)C[O]       4.359
cyano           C=Cc1cccc(C(=O)OCC#N)c1         C=Cc1cccc([C]=O)c1 + N#CC[O]         4.371
acetamido       C=Cc1cccc(C(=O)OCNC(C)=O)c1     C=Cc1cccc([C]=O)c1 + CC(=O)NC[O]     4.410
methyl          C=Cc1cccc(C(=O)OCC)c1           C=Cc1cccc([C]=O)c1 + CC[O]           4.366
hydroxymethyl   C=Cc1cccc(C(=O)OCCO)c1          C=Cc1cccc([C]=O)c1 + [O]CCO          4.356
methylsulfonyl  C=Cc1cccc(C(=O)OCS(C)(=O)=O)c1  C=Cc1cccc([C]=O)c1 + CS(=O)(=O)C[O]  4.359